## Conformers of C=CN[C@@H](SC)C(=O)O (calculated, isolated molecules, atoms numbered as in the SMILES, hydrogens last, from a machine-learned potential, ±0.1 kcal/mol)

conformer: shape | ΔE (kcal/mol)
1: C1-C2-N3-C4 -151°; C2-N3-C4-S5 54°; N3-C4-S5-C6 49°; N3-C4-C7-O8 -33°; C4-C7-O9-H18 176° | 0.00
2: C1-C2-N3-C4 7°; C2-N3-C4-S5 72°; N3-C4-S5-C6 -163°; N3-C4-C7-O8 151°; C4-C7-O9-H18 -176° | 1.92
3: C1-C2-N3-C4 151°; C2-N3-C4-S5 76°; N3-C4-S5-C6 60°; N3-C4-C7-O8 17°; C4-C7-O9-H18 11° | 1.94
4: C1-C2-N3-C4 11°; C2-N3-C4-S5 166°; N3-C4-S5-C6 64°; N3-C4-C7-O8 -37°; C4-C7-O9-H18 176° | 2.32
5: C1-C2-N3-C4 -152°; C2-N3-C4-S5 66°; N3-C4-S5-C6 -167°; N3-C4-C7-O8 150°; C4-C7-O9-H18 -176° | 2.54